Effects of one substituent, calculated (gas phase, 298.15 K, ±2 kJ/mol)

**Bond dissociation enthalpy**

substituent	molecule	product	bond dissociation enthalpy (kJ/mol)
4-aminophenyl	Nc1ccc(C(NC2CC2)C(=O)O)cc1	Nc1ccc(C([N]C2CC2)C(=O)O)cc1 + [H]	384
ethyl	CCC(NC1CC1)C(=O)O	CCC([N]C1CC1)C(=O)O + [H]	385
H	O=C(O)CNC1CC1	O=C(O)C[N]C1CC1 + [H]	385
2-furyl	O=C(O)C(NC1CC1)c1ccco1	O=C(O)C([N]C1CC1)c1ccco1 + [H]	387
difluoromethyl	O=C(O)C(NC1CC1)C(F)F	O=C(O)C([N]C1CC1)C(F)F + [H]	392
carbamoyl	NC(=O)C(NC1CC1)C(=O)O	NC(=O)C([N]C1CC1)C(=O)O + [H]	393

**Deprotonation enthalpy**

substituent	molecule	product	deprotonation enthalpy (kJ/mol)
nitro	NCCSC[N+](=O)[O-]	NCCS[CH-][N+](=O)[O-]	1432
formyl	NCCSCC=O	NCCS[CH-]C=O	1450
carboxy	NCCSCC(=O)O	NCCS[CH-]C(=O)O	1465
methylsulfonyl	CS(=O)(=O)CSCCN	CS(=O)(=O)[CH-]SCCN	1469
acetyl	CC(=O)CSCCN	CC(=O)[CH-]SCCN	1481
methoxycarbonyl	COC(=O)CSCCN	COC(=O)[CH-]SCCN	1483
cyano	N#CCSCCN	N#C[CH-]SCCN	1485
carbamoyl	NCCSCC(N)=O	NCCS[CH-]C(N)=O	1504